A distorted molecule: calculated positions (Å) and forces (eV/Å, ±0.009); atoms in the order of the SMILES, hydrogens last

C=CC[C@@H](CC(F)(F)F)N=O

Energy above the relaxed shape: 10.42 eV

{"atoms": ["C", "C", "C", "C", "C", "C", "F", "F", "F", "N", "O", "H", "H", "H", "H", "H", "H", "H", "H"],
 "positions": [[-1.93, -0.08, 1.85], [-0.51, -0.32, 1.77], [0.0, -1.05, 1.08], [0.66, -0.36, 0.12], [0.02, 0.47, -0.99], [0.61, 0.53, -2.5], [0.49, -0.69, -3.03], [-0.24, 1.22, -3.27], [1.67, 0.97, -2.48], [2.15, 0.34, 0.61], [1.94, 1.61, 0.38], [-2.53, -0.94, 1.4], [-2.6, 0.59, 2.53], [-0.18, 0.81, 2.53], [0.95, -1.52, 1.44], [-0.6, -1.83, 0.58], [1.33, -1.13, -0.77], [-0.04, 1.48, -0.58], [-0.98, -0.07, -1.06]],
 "forces": [[0.54, -2.2, 0.5], [-19.42, 23.95, 22.06], [13.13, -20.69, -14.08], [9.1, 0.89, -10.68], [-2.28, -0.06, 0.23], [-12.84, -4.91, 3.71], [1.17, -1.21, -0.28], [-0.05, 1.27, -0.03], [11.96, 4.51, -1.16], [-4.54, 4.92, -1.36], [2.24, -4.62, 1.2], [0.49, 1.21, 0.25], [2.17, -1.0, -1.42], [0.47, -3.7, -2.48], [-0.72, -0.88, 0.95], [-0.03, 0.06, 0.51], [-1.59, 1.08, 2.89], [-0.68, 0.04, -0.65], [0.89, 1.34, -0.17]]}

Bond to hydrogen, length, relaxed length, force on H away from its neighbour:
C1–H12 1.14 1.08 -1.27
C1–H13 1.17 1.08 -2.65
C2–H14 1.40 1.08 -4.22
C3–H15 1.12 1.09 0.06
C3–H16 1.10 1.09 -0.26
C4–H17 1.35 1.09 -3.30
C5–H18 1.09 1.09 -0.17
C5–H19 1.14 1.09 -1.41